# Calculated bond dissociation enthalpy by substituent (isolated molecules, 298.15 K, machine-learned potential, ±0.6 kcal/mol)

substituent: molecule, product, bond dissociation enthalpy (kcal/mol)
- 2-thienyl: CN(C)CC(O)(C#N)c1cccs1, CN(C)C[C](C#N)c1cccs1 + [OH], 74.8
- 4-aminophenyl: CN(C)CC(O)(C#N)c1ccc(N)cc1, CN(C)C[C](C#N)c1ccc(N)cc1 + [OH], 75.9
- 4-methoxyphenyl: COc1ccc(C(O)(C#N)CN(C)C)cc1, COc1ccc([C](C#N)CN(C)C)cc1 + [OH], 76.6
- 4-chlorophenyl: CN(C)CC(O)(C#N)c1ccc(Cl)cc1, CN(C)C[C](C#N)c1ccc(Cl)cc1 + [OH], 77.3
- 4-fluorophenyl: CN(C)CC(O)(C#N)c1ccc(F)cc1, CN(C)C[C](C#N)c1ccc(F)cc1 + [OH], 77.5
- methylthio: CSC(O)(C#N)CN(C)C, CS[C](C#N)CN(C)C + [OH], 80.4
- H: CN(C)CC(O)C#N, CN(C)C[CH]C#N + [OH], 86.3
- chloromethyl: CN(C)CC(O)(C#N)CCl, CN(C)C[C](C#N)CCl + [OH], 86.4
- methoxymethyl: COCC(O)(C#N)CN(C)C, COC[C](C#N)CN(C)C + [OH], 88.4